**Bond strengths, calculated (gas phase, 298.15 K, ±1.8 kJ/mol)**

OCOC(F)(F)F:

| bond | radicals formed | bond dissociation enthalpy (kJ/mol) |
| --- | --- | --- |
| C-O | hydroxyl radical ([OH]) + [CH2]OC(F)(F)F | 417.6 |
| C-O | [CH2]O + [O]C(F)(F)F | 420.2 |
| C-O | [O]CO + F[C](F)F | 426.4 |
| C-F | OCO[C](F)F + fluorine atom ([F]) | 534.7 |
| O-H | [O]COC(F)(F)F + hydrogen atom ([H]) | 444.7 |
| C-H | O[CH]OC(F)(F)F + hydrogen atom ([H]) | 412.7 |

O=CB(O)O:

| bond | radicals formed | bond dissociation enthalpy (kJ/mol) |
| --- | --- | --- |
| C-B | formyl radical ([CH]=O) + O[B]O | 379.0 |
| B-O | O=C[B]O + hydroxyl radical ([OH]) | 629.0 |
| C-H | O=[C]B(O)O + hydrogen atom ([H]) | 351.5 |
| O-H | [O]B(O)C=O + hydrogen atom ([H]) | 461.7 |

CN(C)CC(C)(C)S:

| bond | radicals formed | bond dissociation enthalpy (kJ/mol) |
| --- | --- | --- |
| C-N | methyl radical ([CH3]) + C[N]CC(C)(C)S | 318.8 |
| C-N | C[N]C + [CH2]C(C)(C)S | 325.7 |
| C-C | [CH2]N(C)C + C[C](C)S | 311.1 |
| C-C | C[C](S)CN(C)C + methyl radical ([CH3]) | 335.7 |
| C-S | C[C](C)CN(C)C + sulfanyl radical ([SH]) | 301.6 |
| C-H | [CH2]N(C)CC(C)(C)S + hydrogen atom ([H]) | 384.1 |
| C-H | CN(C)[CH]C(C)(C)S + hydrogen atom ([H]) | 390.0 |
| C-H | [CH2]C(C)(S)CN(C)C + hydrogen atom ([H]) | 421.9 |
| S-H | CN(C)CC(C)(C)[S] + hydrogen atom ([H]) | 371.6 |

O=C=C(O)CF:

| bond | radicals formed | bond dissociation enthalpy (kJ/mol) |
| --- | --- | --- |
| C-O | O=C=[C]CF + hydroxyl radical ([OH]) | 372.5 |
| C-C | O=C=[C]O + [CH2]F | 361.2 |
| C-F | [CH2]C(O)=C=O + fluorine atom ([F]) | 377.8 |
| O-H | [O]C(=C=O)CF + hydrogen atom ([H]) | 305.4 |
| C-H | O=C=C(O)[CH]F + hydrogen atom ([H]) | 339.4 |